Conformers (calculated, isolated molecules, atoms numbered as in the SMILES, hydrogens last, ±0.004 eV):

**CS[C@@H]1CC[C@H]1B(O)O**

conformer  shape                                                                   energy above the lowest (eV)
1          C1-S2-C3-C4 54°; C5-C6-B7-O8 -27°; C6-B7-O8-H19 179°; C6-B7-O9-H20 -1°  0.000
2          C1-S2-C3-C4 -75°; C5-C6-B7-O8 7°; C6-B7-O8-H19 177°; C6-B7-O9-H20 3°    0.099
3          C1-S2-C3-C4 -75°; C5-C6-B7-O8 0°; C6-B7-O8-H19 178°; C6-B7-O9-H20 2°    0.099
4          C1-S2-C3-C4 52°; C5-C6-B7-O8 -3°; C6-B7-O8-H19 178°; C6-B7-O9-H20 2°    0.128

**CN(C)CO[SiH2]c1ccc(F)cc1**

conformer  shape                                                                       energy above the lowest (eV)
1          C1-N2-C4-O5 -74°; N2-C4-O5-Si6 -48°; C4-O5-Si6-C7 86°; O5-Si6-C7-C8 86°     0.000
2          C1-N2-C4-O5 -65°; N2-C4-O5-Si6 129°; C4-O5-Si6-C7 -59°; O5-Si6-C7-C8 102°   0.011
3          C1-N2-C4-O5 -63°; N2-C4-O5-Si6 178°; C4-O5-Si6-C7 60°; O5-Si6-C7-C8 -107°   0.028
4          C1-N2-C4-O5 64°; N2-C4-O5-Si6 175°; C4-O5-Si6-C7 -171°; O5-Si6-C7-C8 34°    0.048
5          C1-N2-C4-O5 -63°; N2-C4-O5-Si6 -179°; C4-O5-Si6-C7 175°; O5-Si6-C7-C8 130°  0.053

**OB(O)COc1nnn[nH]1**

conformer  shape                                                                                                                      energy above the lowest (eV)
1          H11-O1-B2-O3 1°; O1-B2-O3-H12 180°; O1-B2-C4-O5 -179°; B2-C4-O5-C6 -176°; C4-O5-C6-N7 1°                                   0.000
2          H11-O1-B2-O3 178°; O1-B2-O3-H12 176°; O1-B2-C4-O5 122°; B2-C4-O5-C6 76°; C4-O5-C6-N7 -11°; hydrogen bond O3-H···N7 1.93 Å  0.077
3          H11-O1-B2-O3 -2°; O1-B2-O3-H12 7°; O1-B2-C4-O5 -162°; B2-C4-O5-C6 61°; C4-O5-C6-N7 3°                                      0.124
4          H11-O1-B2-O3 -174°; O1-B2-O3-H12 -178°; O1-B2-C4-O5 -160°; B2-C4-O5-C6 73°; C4-O5-C6-N7 -2°                                0.151

**C#C[C@@H](C=C)OC/C=C/OC(C)=O**

conformer  shape                                                                                      energy above the lowest (eV)
1          C2-C3-C4-C5 -5°; C2-C3-O6-C7 62°; C3-O6-C7-C8 65°; O6-C7-C8-C9 -119°; C8-C9-O10-C11 178°   0.000
2          C2-C3-C4-C5 -6°; C2-C3-O6-C7 67°; C3-O6-C7-C8 175°; O6-C7-C8-C9 119°; C8-C9-O10-C11 -177°  0.034
3          C2-C3-C4-C5 -3°; C2-C3-O6-C7 -64°; C3-O6-C7-C8 175°; O6-C7-C8-C9 -3°; C8-C9-O10-C11 176°   0.057
4          C2-C3-C4-C5 -3°; C2-C3-O6-C7 71°; C3-O6-C7-C8 81°; O6-C7-C8-C9 11°; C8-C9-O10-C11 176°     0.061
5          C2-C3-C4-C5 -115°; C2-C3-O6-C7 64°; C3-O6-C7-C8 178°; O6-C7-C8-C9 0°; C8-C9-O10-C11 -179°  0.066

**C#C[C@@H](C=C)OC/C=C\OC(C)=O**

conformer  shape                                                                                         energy above the lowest (eV)
1          C2-C3-C4-C5 -1°; C2-C3-O6-C7 -62°; C3-O6-C7-C8 177°; O6-C7-C8-C9 131°; C8-C9-O10-C11 180°     0.000
2          C2-C3-C4-C5 -5°; C2-C3-O6-C7 67°; C3-O6-C7-C8 176°; O6-C7-C8-C9 131°; C8-C9-O10-C11 -176°     0.001
3          C2-C3-C4-C5 -6°; C2-C3-O6-C7 67°; C3-O6-C7-C8 176°; O6-C7-C8-C9 136°; C8-C9-O10-C11 -177°     0.002
4          C2-C3-C4-C5 -1°; C2-C3-O6-C7 -59°; C3-O6-C7-C8 -170°; O6-C7-C8-C9 -129°; C8-C9-O10-C11 -176°  0.009

**CS(=O)(=O)N1CCN(C2CC2)CC1**

conformer  shape                                                                          energy above the lowest (eV)
1          C1-S2-N5-C6 -70°; C7-N8-C9-C10 153°; S2 on N5 equatorial; C9 on N8 equatorial  0.000
2          C1-S2-N5-C6 143°; C7-N8-C9-C10 153°; S2 on N5 equatorial; C9 on N8 equatorial  0.073
3          C1-S2-N5-C6 -70°; C7-N8-C9-C10 20°; S2 on N5 equatorial; C9 on N8 equatorial   0.188
4          C1-S2-N5-C6 142°; C7-N8-C9-C10 -71°; S2 on N5 equatorial; C9 on N8 equatorial  0.264